Distorted molecules, calculated forces (hartree/bohr, ±0.00018) and positions (bohr). Atoms in the order of the SMILES, hydrogens last

CO/C=C\[C@@H]1C[C@@H]1c1ccco1:

Energy above the relaxed shape: 0.0741 hartree

24
forces, positions
C 0.0336 0.1383 0.1139 6.130 0.385 4.708
O -0.0168 -0.0312 -0.0258 3.663 1.021 4.413
C -0.0383 -0.0056 -0.0165 2.869 -0.895 2.886
C 0.0000 -0.0025 -0.0011 0.703 -0.777 1.604
C 0.0008 -0.0007 0.0003 -1.008 1.413 1.635
C -0.0009 0.0003 0.0001 -3.824 1.000 1.684
C -0.0001 0.0001 0.0002 -2.622 2.008 -0.671
C 0.0001 -0.0002 -0.0003 -2.478 0.394 -2.916
C -0.0006 -0.0006 0.0002 -3.767 -1.683 -3.698
C 0.0004 0.0006 0.0005 -2.673 -2.425 -6.062
C -0.0003 -0.0001 0.0001 -0.809 -0.736 -6.533
O 0.0001 0.0002 0.0001 -0.654 0.993 -4.639
H 0.0023 -0.0455 0.0138 6.636 -0.947 6.039
H 0.0211 -0.0026 -0.0442 7.461 1.031 3.443
H 0.0004 -0.0509 -0.0391 6.619 2.391 6.395
H -0.0023 0.0000 -0.0003 4.086 -2.542 2.815
H -0.0003 0.0001 -0.0009 0.183 -2.408 0.487
H 0.0000 0.0005 0.0003 -0.311 3.039 2.651
H 0.0004 -0.0003 -0.0003 -4.972 2.269 2.795
H 0.0001 0.0000 0.0000 -4.463 -0.939 1.648
H 0.0001 0.0001 0.0001 -2.872 3.999 -1.057
H 0.0004 0.0002 -0.0003 -5.316 -2.565 -2.720
H -0.0002 -0.0004 -0.0003 -3.205 -3.989 -7.244
H 0.0001 0.0000 -0.0002 0.511 -0.504 -8.055

C=CCO/C=C/CF:

Energy above the relaxed shape: 0.1000 hartree

17
forces, positions
C -0.0006 -0.0005 0.0003 2.749 -1.206 5.512
C -0.0006 -0.0004 0.0000 3.464 0.137 3.513
C 0.0044 0.0032 -0.0023 1.960 0.462 1.151
O 0.0033 0.0067 -0.0104 -0.380 -0.815 1.380
C -0.0517 -0.1038 0.1782 -1.927 -0.682 -0.635
C 0.1944 0.1638 -0.1483 -2.034 0.165 -2.728
C -0.0815 -0.0200 -0.0455 -3.470 0.381 -4.854
F 0.0068 -0.0004 0.0041 -4.522 2.770 -5.242
H 0.0004 0.0004 0.0001 0.956 -2.182 5.546
H -0.0001 -0.0001 0.0001 3.954 -1.347 7.152
H -0.0002 0.0000 -0.0002 5.270 1.102 3.511
H 0.0001 0.0011 0.0008 3.003 -0.293 -0.470
H 0.0009 -0.0006 -0.0001 1.621 2.470 0.789
H -0.0051 -0.0117 0.0199 -3.666 -1.697 -0.274
H -0.0574 -0.0343 0.0141 0.195 1.513 -3.231
H 0.0059 0.0001 0.0068 -2.679 -0.200 -6.664
H -0.0190 -0.0034 -0.0175 -5.005 -0.892 -4.343